# Proton affinities, calculated (isolated molecules, 298.15 K, machine-learned potential, ±0.5 kcal/mol)

## O=C(O)C(F)Cl

ion formed: atom; proton affinity (kcal/mol)
OC(=[OH+])C(F)Cl: O; 178.8
O=C([OH2+])C(F)Cl: O; 158.8

## CCOCC(C)c1ncnn1CCc1ncc[nH]1

CCOCC(C)c1ncnn1CCc1[nH]cc[nH+]1: N; 239.6
CCOCC(C)c1[nH+]cnn1CCc1ncc[nH]1: N; 236.4
CCOCC(C)c1nc[nH+]n1CCc1ncc[nH]1: N; 233.6

## CC(=O)OC(C)(C)CO

CC(=[OH+])OC(C)(C)CO: O; 202.4
CC(=O)[OH+]C(C)(C)CO: O; 191.9

## COC(=O)c1ccnc(Cl)c1

COC(=O)c1cc[nH+]c(Cl)c1: N; 214.5
COC(=[OH+])c1ccnc(Cl)c1: O; 190.8
C[OH+]C(=O)c1ccnc(Cl)c1: O; 170.6